**Geometry and vibrations (calculated, gas phase, Å, at the energy minimum)**

**COc1cncc(C(C)C)c1, C9H13NO**

24
COc1cncc(C(C)C)c1 C9H13NO
C -0.5489 -0.6477 -0.3732
H 0.7944 -1.1754 2.0288
H -1.6573 -1.9181 -1.6969
H 1.2877 2.9846 0.1885
C 0.3423 0.4296 -0.3242
H 0.6719 -2.6402 1.0547
H 2.7606 3.4130 -0.7091
C -1.8328 -0.3465 1.7615
C 0.7615 0.9979 -1.5165
H 0.6030 0.9157 -3.6542
C 0.2772 0.4738 -2.7214
N -0.5679 -0.5433 -2.7789
C -0.9668 -1.0870 -1.6205
C 2.1053 2.5978 -0.4224
H -1.1933 0.4648 2.1128
H -2.2308 -0.8594 2.6370
H -0.2725 -2.4804 2.5415
O 1.6207 2.0424 -1.6293
H 2.6701 1.8613 0.1521
C 0.1067 -1.9435 1.6720
C -1.0431 -1.3170 0.8855
H 0.6920 0.8017 0.6280
H -2.6631 0.0940 1.2115
H -1.7170 -2.1182 0.5727

Vibrational wavenumbers, cm⁻¹: 36, 95, 116, 146, 215, 234, 254, 278, 287, 314, 330, 446, 470, 488, 547, 595, 629, 703, 730, 886, 887, 906, 933, 950, 958, 974, 1035, 1082, 1100, 1140, 1148, 1183, 1200, 1213, 1226, 1270, 1302, 1351, 1354, 1383, 1403, 1421, 1463, 1483, 1492, 1497, 1498, 1506, 1510, 1516, 1519, 1626, 1639, 3020, 3031, 3032, 3038, 3088, 3103, 3108, 3118, 3120, 3160, 3165, 3180, 3201
Zero-point energy: 540.3 kJ/mol
Entropy at 298.15 K (vibrations below 60 cm^-1 counted as 60): 428.1 J/(mol K)
Rotational constants (GHz): 1.601, 0.801, 0.605

**CC[C@H](Br)NC(=O)c1ccccc1, C10H12BrNO**

25
CC[C@H](Br)NC(=O)c1ccccc1 C10H12BrNO
H -0.9287 0.8483 -0.0955
Br -1.7726 1.6703 2.8427
C 1.5020 0.0889 -0.1847
H 4.2358 0.9832 -2.7672
C 2.5571 -0.7914 -0.4206
C -3.1596 -0.0794 1.0575
C 3.4713 0.7329 -2.0456
H 4.3444 -1.1632 -1.5407
C 2.4327 1.6228 -1.7984
H -3.3710 0.7805 0.4180
C -3.2911 -1.3815 0.2769
H -4.3004 -1.4864 -0.1165
H -1.4961 -0.7381 2.3063
O 0.7565 -1.0599 1.7575
C 3.5330 -0.4743 -1.3547
H 0.6655 2.0202 -0.6639
C -1.7734 0.0764 1.6460
H 2.5947 -1.7137 0.1409
H -3.8803 -0.0483 1.8724
H 2.3939 2.5699 -2.3169
C 1.4467 1.3010 -0.8723
H -3.0876 -2.2393 0.9173
N -0.7697 0.2039 0.6591
C 0.4915 -0.3067 0.8410
H -2.5947 -1.4161 -0.5588

Vibrational wavenumbers, cm⁻¹: 24, 31, 59, 89, 114, 148, 166, 214, 270, 284, 327, 364, 409, 420, 433, 508, 529, 625, 661, 695, 702, 722, 792, 811, 862, 870, 928, 946, 995, 1010, 1013, 1019, 1048, 1074, 1101, 1131, 1150, 1176, 1188, 1202, 1246, 1267, 1316, 1329, 1354, 1358, 1388, 1419, 1481, 1493, 1504, 1516, 1524, 1547, 1630, 1652, 1749, 3045, 3047, 3105, 3124, 3131, 3156, 3175, 3188, 3198, 3208, 3214, 3636
Zero-point energy: 533.0 kJ/mol
Entropy at 298.15 K (vibrations below 60 cm^-1 counted as 60): 483.8 J/(mol K)
Rotational constants (GHz): 1.052, 0.279, 0.256